# Reaction enthalpies from bond strengths (computed, isolated molecules, 298.15 K, bond dissociation enthalpies in kcal/mol, ±0.5 kcal/mol)

NC1CCOC1=O + hydrogen chloride (Cl) -> NC1(Cl)CCOC1=O + hydrogen ([H][H])
Broken: C-H in NC1CCOC1=O 81.2, Cl-H in hydrogen chloride (Cl) 103.0
Formed: C-Cl in NC1(Cl)CCOC1=O 69.6, H-H in hydrogen ([H][H]) 104.1
ΔH = 184.2 - 173.7 = 10.5 kcal/mol

C#CC(CN)CC#N + hydrogen bromide (Br) -> NCBr + C#CCCC#N
Broken: C-C in C#CC(CN)CC#N 73.3, Br-H in hydrogen bromide (Br) 87.2
Formed: C-Br in NCBr 68.1, C-H in C#CCCC#N 90.5
ΔH = 160.5 - 158.6 = 1.9 kcal/mol